Geometry of C#C/C=C/[C@H]1C[C@@H]1CCO, C9H12O (computed, gas phase, Å, at the energy minimum)

22
C#C/C=C/[C@H]1C[C@@H]1CCO C9H12O
C -2.1308 1.8395 -3.8672
C -1.6651 1.1677 -2.9775
C -1.0938 0.3615 -1.9529
C -1.4268 0.4782 -0.6573
C -0.8651 -0.3308 0.4423
C -0.5791 -1.8039 0.2418
C 0.5594 -0.8514 0.3817
C 1.4066 -0.8496 1.6259
C 2.1375 0.4676 1.8256
O 1.2568 1.5625 2.0154
H -2.5454 2.4345 -4.6420
H -0.3624 -0.3729 -2.2707
H -2.1670 1.2210 -0.3857
H -1.2094 -0.0560 1.4291
H -0.8001 -2.2016 -0.7379
H -0.7831 -2.4676 1.0697
H 1.0862 -0.6055 -0.5343
H 0.7769 -1.0480 2.4962
H 2.1456 -1.6534 1.5683
H 2.7534 0.4242 2.7215
H 2.8014 0.6531 0.9744
H 0.7043 1.6310 1.2337

Rotational constants (GHz): 2.441, 0.615, 0.537